## Enthalpies of isomers of C11H16ClN3OS3 (computed, isolated molecules, 298.15 K, machine-learned potential, ±0.3 kcal/mol)

isomer: relative enthalpy (kcal/mol)
- C[C@@]1(SC(N)=O)N[C@H](S[C@@H]2CCC[C@@H]2C#N)[C@@]1(S)Cl: 0.0
- C[C@@]1(SC(N)=O)N[C@@H](S[C@@H]2CCC[C@H]2C#N)[C@]1(S)Cl: 0.7
- C[C@@]1(SC(N)=O)N[C@@H](S[C@H]2CCC[C@@H]2C#N)[C@]1(S)Cl: 1.9
- C[C@@]1(SC(N)=O)N[C@@H](S[C@@H]2CCC[C@@H]2C#N)[C@@]1(S)Cl: 2.8